# Calculated conformers (isolated molecules, atoms numbered as in the SMILES, hydrogens last, ±0.1 kcal/mol)

## CN1CCC[C@H]1O[C@H]1SC[C@@H]2CNCCCC[C@H]21

| conformer | shape | relative energy (kcal/mol) |
| --- | --- | --- |
| 1 | C5-C6-O7-C8 -179°; C6-O7-C8-S9 71° | 0.00 |
| 2 | C5-C6-O7-C8 -179°; C6-O7-C8-S9 72° | 1.32 |
| 3 | C5-C6-O7-C8 66°; C6-O7-C8-S9 90° | 1.46 |
| 4 | C5-C6-O7-C8 -102°; C6-O7-C8-S9 69° | 2.41 |

## CN1CCC[C@H]1O[C@H]1SC[C@@H]2CNCCCC[C@@H]21

| conformer | shape | relative energy (kcal/mol) |
| --- | --- | --- |
| 1 | C5-C6-O7-C8 172°; C6-O7-C8-S9 67° | 0.00 |
| 2 | C5-C6-O7-C8 66°; C6-O7-C8-S9 94° | 1.97 |
| 3 | C5-C6-O7-C8 -102°; C6-O7-C8-S9 64° | 2.65 |
| 4 | C5-C6-O7-C8 -179°; C6-O7-C8-S9 143° | 3.42 |
| 5 | C5-C6-O7-C8 -100°; C6-O7-C8-S9 73° | 4.96 |

## C=CCC(=O)CCC(=O)CC(C)=O

| conformer | shape | relative energy (kcal/mol) |
| --- | --- | --- |
| 1 | C1-C2-C3-C4 -114°; C2-C3-C4-O5 -95°; C3-C4-C6-C7 -173°; C4-C6-C7-C8 -64°; C6-C7-C8-O9 -30° | 0.00 |
| 2 | C1-C2-C3-C4 128°; C2-C3-C4-O5 -2°; C3-C4-C6-C7 150°; C4-C6-C7-C8 -65°; C6-C7-C8-O9 1° | 1.07 |
| 3 | C1-C2-C3-C4 -117°; C2-C3-C4-O5 -98°; C3-C4-C6-C7 -177°; C4-C6-C7-C8 63°; C6-C7-C8-O9 40° | 1.32 |
| 4 | C1-C2-C3-C4 -127°; C2-C3-C4-O5 -3°; C3-C4-C6-C7 177°; C4-C6-C7-C8 65°; C6-C7-C8-O9 42° | 1.33 |
| 5 | C1-C2-C3-C4 -111°; C2-C3-C4-O5 116°; C3-C4-C6-C7 -180°; C4-C6-C7-C8 64°; C6-C7-C8-O9 40° | 1.74 |

## CP(C)[C@H]1C[C@H]1B(O)O

| conformer | shape | relative energy (kcal/mol) |
| --- | --- | --- |
| 1 | C1-P2-C4-C5 -168°; C5-C6-B7-O8 -128°; C6-B7-O8-H20 179°; C6-B7-O9-H21 8° | 0.00 |
| 2 | C1-P2-C4-C5 -161°; C5-C6-B7-O8 159°; C6-B7-O8-H20 178°; C6-B7-O9-H21 2° | 3.42 |
| 3 | C1-P2-C4-C5 -165°; C5-C6-B7-O8 -16°; C6-B7-O8-H20 174°; C6-B7-O9-H21 178° | 6.34 |

## NCO[SiH2]Cc1ccccc1

| conformer | shape | relative energy (kcal/mol) |
| --- | --- | --- |
| 1 | H12-N1-C2-O3 61°; N1-C2-O3-Si4 156°; C2-O3-Si4-C5 86°; O3-Si4-C5-C6 -51°; Si4-C5-C6-C7 97° | 0.00 |
| 2 | H12-N1-C2-O3 -59°; N1-C2-O3-Si4 -130°; C2-O3-Si4-C5 46°; O3-Si4-C5-C6 44°; Si4-C5-C6-C7 -108° | 0.26 |
| 3 | H12-N1-C2-O3 60°; N1-C2-O3-Si4 -179°; C2-O3-Si4-C5 180°; O3-Si4-C5-C6 -180°; Si4-C5-C6-C7 -89° | 0.67 |
| 4 | H12-N1-C2-O3 60°; N1-C2-O3-Si4 179°; C2-O3-Si4-C5 175°; O3-Si4-C5-C6 -65°; Si4-C5-C6-C7 -90° | 0.83 |
| 5 | H12-N1-C2-O3 59°; N1-C2-O3-Si4 162°; C2-O3-Si4-C5 70°; O3-Si4-C5-C6 179°; Si4-C5-C6-C7 -88° | 0.87 |

## O=C(N[C@H]1CSCC[C@H]1NO)c1ccccc1CCO

| conformer | shape | relative energy (kcal/mol) |
| --- | --- | --- |
| 1 | O1-C2-N3-C4 -3°; C2-N3-C4-C5 146°; C8-C9-N10-O11 -78°; C9-N10-O11-H31 128°; O1-C2-C12-C13 -136°; N3 on C4 axial; N10 on C9 equatorial | 0.00 |
| 2 | O1-C2-N3-C4 -10°; C2-N3-C4-C5 153°; C8-C9-N10-O11 -63°; C9-N10-O11-H31 -107°; O1-C2-C12-C13 -55°; N3 on C4 equatorial; N10 on C9 axial; hydrogen bond O11-H···O20 1.86 Å | 0.46 |
| 3 | O1-C2-N3-C4 2°; C2-N3-C4-C5 145°; C8-C9-N10-O11 53°; C9-N10-O11-H31 106°; O1-C2-C12-C13 134°; N3 on C4 axial; N10 on C9 equatorial; hydrogen bond O11-H···O1 2.01 Å | 1.16 |
| 4 | O1-C2-N3-C4 -2°; C2-N3-C4-C5 69°; C8-C9-N10-O11 -166°; C9-N10-O11-H31 -122°; O1-C2-C12-C13 -133°; N3 on C4 axial; N10 on C9 equatorial | 2.58 |
| 5 | O1-C2-N3-C4 3°; C2-N3-C4-C5 76°; C8-C9-N10-O11 -59°; C9-N10-O11-H31 -125°; O1-C2-C12-C13 136°; N3 on C4 equatorial; N10 on C9 axial | 3.23 |